Computed isomers (isolated molecules, 298.15 K)

**C14H18ClN (±0.03 eV)**

| isomer | relative enthalpy (eV) |
| --- | --- |
| CN(C)[C@@H]1CCC=C[C@H]1c1ccc(Cl)cc1 | 0.000 |
| CN(C)[C@@H]1C=CCC[C@H]1c1ccc(Cl)cc1 | 0.006 |

**C16H20 (±0.011 eV)**

| isomer | relative enthalpy (eV) |
| --- | --- |
| CC(C)(C)/C=C/C=C\C=C/c1ccccc1 | 0.169 |
| CC(C)(C)/C=C/C=C/C=C/c1ccccc1 | 0.000 |
| CC(C)(C)/C=C/C=C/C=C\c1ccccc1 | 0.102 |
| CC(C)(C)/C=C/C=C\C=C\c1ccccc1 | 0.059 |

**C7H5N3O5 (±0.03 eV)**

| isomer | relative enthalpy (eV) |
| --- | --- |
| CC(=O)Nc1onc(C#N)c1OC(=O)O | 0.000 |
| Cc1cc([N+](=O)[O-])cc(C(=O)[N+](=O)[O-])n1 | 4.442 |
| NC(=O)c1cccc([N+](=O)[O-])c1[N+](=O)[O-] | 3.971 |
| CC(=O)c1cc([N+](=O)[O-])nc(C(=O)O)n1 | 1.344 |

**C8H12F2S (±0.02 eV)**

| isomer | relative enthalpy (eV) |
| --- | --- |
| C=C[C@@H](S)C[C@@H](C=C)C(F)F | 0.865 |
| CS[C@@H]1C=CCC[C@H]1C(F)F | 0.000 |
| C=C[C@@H]1CSCC[C@H]1C(F)F | 0.086 |
| C=C[C@@H](CC)S/C=C/C(F)F | 0.931 |

**C7H6N4OS (±0.02 eV)**

| isomer | relative enthalpy (eV) |
| --- | --- |
| c1cnc(SCc2ncco2)nn1 | 3.220 |
| O=C(Nc1ccsn1)c1cc[nH]n1 | 1.357 |
| ONc1cc2ccnnc2nc1S | 3.897 |
| NC(=O)c1cnc(N)c2ncsc12 | 0.000 |

**C17H24 (±0.012 eV)**

| isomer | relative enthalpy (eV) |
| --- | --- |
| C=C[C@H](C[C@H](C=C)C(C)C)c1ccc(C)cc1 | 0.000 |
| C=C[C@@H](C[C@H](C=C)C(C)C)c1ccc(C)cc1 | 0.025 |

**C3H7NO3 (±0.014 eV)**

| isomer | relative enthalpy (eV) |
| --- | --- |
| O=NOCCCO | 2.930 |
| COCCON=O | 3.387 |
| COOCC(N)=O | 2.574 |
| NC(=O)COCO | 0.000 |
| CC(=O)NCOO | 2.287 |

**C12H11N3O2 (±0.03 eV)**

| isomer | relative enthalpy (eV) |
| --- | --- |
| Nc1cc(Cc2ccccc2)nc([N+](=O)[O-])c1 | 4.015 |
| CC(=O)Oc1nc(N)cc(-c2ccccc2)n1 | 0.650 |
| CC(=O)Nc1ccc2ccc(C(N)=O)nc2c1 | 0.085 |
| CC(=O)Nc1ccc2ccc(C(N)=O)cc2n1 | 0.000 |
| Nc1cc([N+](=O)[O-])cc(Cc2ccccc2)n1 | 3.914 |
| C=CCc1cc(-c2ccc([N+](=O)[O-])cc2)n[nH]1 | 5.081 |
| C=CCc1cc(-c2ccc([N+](=O)[O-])cc2)[nH]n1 | 5.172 |
| NCc1ccccc1OC(=O)c1cnccn1 | 2.052 |